Reaction energies, calculated (gas phase, 298.15 K, machine-learned potential, ±0.04 eV):

{"reaction": "O=[N+]([O-])c1ccc2ccc(S)cc2n1 + O[N+](=O)[O-] (nitric acid) ⇌ O=[N+]([O-])c1ccc2c([N+](=O)[O-])cc(S)cc2n1 + O (water)", "type": "nitration of the aromatic ring with nitric acid", "reaction_enthalpy_ev": -1.059, "gibbs_energy_of_reaction_ev": -0.999}
{"reaction": "O=[N+]([O-])c1ccc2ccc(S)cc2n1 + ClCl (chlorine) ⇌ O=[N+]([O-])c1ccc2c(Cl)cc(S)cc2n1 + Cl (hydrogen chloride)", "type": "chlorination of the aromatic ring", "reaction_enthalpy_ev": -1.221, "gibbs_energy_of_reaction_ev": -1.198}
{"reaction": "O=[N+]([O-])c1ccc2ccc(S)cc2n1 + ClCl (chlorine) ⇌ O=[N+]([O-])c1nc2cc(S)ccc2cc1Cl + Cl (hydrogen chloride)", "type": "chlorination of the aromatic ring", "reaction_enthalpy_ev": -1.004, "gibbs_energy_of_reaction_ev": -0.996}
{"reaction": "O=[N+]([O-])c1ccc2ccc(S)cc2n1 + 3 [H][H] (hydrogen) ⇌ Nc1ccc2ccc(S)cc2n1 + 2 O (water)", "type": "reduction of the nitro group with hydrogen", "reaction_enthalpy_ev": -5.145, "gibbs_energy_of_reaction_ev": -5.003}